# Computed deprotonation enthalpies of COc1ccc(CC(=S)OCC(N)=O)cc1 (isolated molecules, 298.15 K, ±3 kJ/mol)

ion formed: atom | deprotonation enthalpy (kJ/mol)
COc1ccc(CC(=S)OCC([NH-])=O)cc1: N | 1469.3
COc1ccc(CC(=S)O[CH-]C(N)=O)cc1: C | 1514.5